Computed bond lengths and angles of CCC(F)(F)[C@@]1(F)[C@H](OC)[C@]1(C)N (gas phase, atoms numbered as in the SMILES, hydrogens last)

bond: length (Å)
C1-C2: 1.522
C2-C3: 1.508
C3-F4: 1.367
C3-F5: 1.368
C3-C6: 1.507
C6-F7: 1.367
C6-C8: 1.501
C8-O9: 1.383
O9-C10: 1.422
C8-C11: 1.514
C11-C12: 1.502
C11-N13: 1.436
C11-C6: 1.523

angle: value (degrees)
C1-C2-C3: 112.6
C2-C3-F4: 109.1
C2-C3-F5: 109.4
C2-C3-C6: 114.7
F4-C3-F5: 105.8
F4-C3-C6: 108.9
F5-C3-C6: 108.6
C3-C6-F7: 109.7
C3-C6-C8: 122.6
C3-C6-C11: 126.3
F7-C6-C8: 115.9
F7-C6-C11: 114.6
C8-C6-C11: 60.1
C6-C8-O9: 116.1